A relaxed molecule: computed positions (pm); atoms in the order of the SMILES, hydrogens last

C=C(/C=C\c1ccccc1)OC(C)=O

atom x y z
C1 -110.4 -351.5 14.9
C2 -51.8 -232.1 24.7
C3 39.0 -195.7 132.9
C4 85.4 -74.5 167.4
C5 48.9 57.2 111.9
C6 -84.1 99.5 105.0
C7 -115.8 225.9 57.1
C8 -15.0 311.9 14.6
C9 117.9 271.0 21.5
C10 149.5 145.0 70.8
O11 -82.2 -136.3 -71.7
C12 19.6 -100.7 -155.3
C13 -22.6 13.0 -242.7
O14 126.6 -154.7 -155.2
H15 -93.1 -426.6 90.3
H16 -176.0 -374.1 -67.7
H17 74.8 -280.8 189.5
H18 159.6 -72.1 246.3
H19 -162.6 32.8 138.0
H20 -219.1 257.5 52.9
H21 -39.6 410.4 -22.9
H22 196.9 337.3 -11.1
H23 252.7 113.2 76.1
H24 -24.4 104.0 -182.5
H25 -122.9 -3.8 -281.2
H26 48.6 24.4 -323.8

C3=C4 Z: C2 and C5 on the same side